Enthalpies of homolysis (calculated, isolated molecules, 298.15 K, from a machine-learned potential, ±0.02 eV):

OCCC=C=CCC1CCC1:

bond	radicals formed	enthalpy of homolysis (eV)
C-O	[OH] + [CH2]CC=C=CCC1CCC1	4.151
C-C	[CH2]O + [CH2]C=C=CCC1CCC1	3.245
C-C	[CH2]CO + [CH]=C=CCC1CCC1	3.483
C-C	[CH]=C=CCCO + [CH2]C1CCC1	3.392
C-C	[CH2]C=C=CCCO + [CH]1CCC1	3.364
O-H	[O]CCC=C=CCC1CCC1 + [H]	4.604
C-H	O[CH]CC=C=CCC1CCC1 + [H]	4.112
C-H	OC[CH]C=C=CCC1CCC1 + [H]	3.792
C-H	OCC[C]=C=CCC1CCC1 + [H]	3.798
C-H	OCCC=C=[C]CC1CCC1 + [H]	3.733
C-H	OCCC=C=C[CH]C1CCC1 + [H]	3.772
C-H	OCCC=C=CC[C]1CCC1 + [H]	4.284
C-H	OCCC=C=CCC1[CH]CC1 + [H]	4.349
C-H	OCCC=C=CCC1C[CH]C1 + [H]	4.327

OCCCC=C=CCF:

bond	radicals formed	enthalpy of homolysis (eV)
C-O	[OH] + [CH2]CCC=C=CCF	4.110
C-C	[CH2]O + [CH2]CC=C=CCF	3.782
C-C	[CH2]CO + [CH2]C=C=CCF	3.368
C-C	[CH2]CCO + [CH]=C=CCF	3.492
C-C	[CH]=C=CCCCO + [CH2]F	3.472
C-F	[CH2]C=C=CCCCO + [F]	4.325
O-H	[O]CCCC=C=CCF + [H]	4.567
C-H	O[CH]CCC=C=CCF + [H]	4.145
C-H	OC[CH]CC=C=CCF + [H]	4.322
C-H	OCC[CH]C=C=CCF + [H]	3.770
C-H	OCCC[C]=C=CCF + [H]	3.804
C-H	OCCCC=C=[C]CF + [H]	3.919
C-H	OCCCC=C=C[CH]F + [H]	3.769